Conformers (calculated, gas phase, atoms numbered as in the SMILES, hydrogens last, machine-learned potential, ±0.1 kcal/mol)

**O=C(O)c1ccccc1CC(=O)n1ncnn1**

conformer	shape	energy above the lowest (kcal/mol)
1	O1-C2-O3-H18 1°; O1-C2-C4-C5 -176°; C8-C9-C10-C11 113°; C9-C10-C11-O12 -22°; C10-C11-N13-N14 -179°	0.00
2	O1-C2-O3-H18 1°; O1-C2-C4-C5 0°; C8-C9-C10-C11 -110°; C9-C10-C11-O12 18°; C10-C11-N13-N14 -179°	2.15
3	O1-C2-O3-H18 -1°; O1-C2-C4-C5 148°; C8-C9-C10-C11 59°; C9-C10-C11-O12 -107°; C10-C11-N13-N14 6°	2.60
4	O1-C2-O3-H18 0°; O1-C2-C4-C5 163°; C8-C9-C10-C11 21°; C9-C10-C11-O12 -106°; C10-C11-N13-N14 -173°	2.76
5	O1-C2-O3-H18 -1°; O1-C2-C4-C5 160°; C8-C9-C10-C11 33°; C9-C10-C11-O12 -109°; C10-C11-N13-N14 8°	3.07

**CC(=O)[C@H]1CCN(CN)C(=O)C1**

conformer	shape	energy above the lowest (kcal/mol)
1	C1-C2-C4-C5 178°; C6-N7-C8-N9 -93°; N7-C8-N9-H23 -62°	0.00
2	C1-C2-C4-C5 174°; C6-N7-C8-N9 -82°; N7-C8-N9-H23 -78°	0.38
3	C1-C2-C4-C5 173°; C6-N7-C8-N9 83°; N7-C8-N9-H23 -167°	0.76
4	C1-C2-C4-C5 -42°; C6-N7-C8-N9 -92°; N7-C8-N9-H23 58°	1.38
5	C1-C2-C4-C5 -83°; C6-N7-C8-N9 111°; N7-C8-N9-H23 62°	1.56

**CN[C@]1(C)CCC[C@@H](CO)c2ccc(SC3C[C@H]4CC[C@@H]4C3)nc21**

conformer	shape	energy above the lowest (kcal/mol)
1	C1-N2-C3-C4 -59°; C7-C8-C9-O10 56°; C8-C9-O10-H41 -67°; C13-C14-S15-C16 175°; C14-S15-C16-C17 -74°	0.00
2	C1-N2-C3-C4 -180°; C7-C8-C9-O10 63°; C8-C9-O10-H41 -57°; C13-C14-S15-C16 -5°; C14-S15-C16-C17 172°	1.55
3	C1-N2-C3-C4 -180°; C7-C8-C9-O10 60°; C8-C9-O10-H41 -171°; C13-C14-S15-C16 -3°; C14-S15-C16-C17 170°	2.09
4	C1-N2-C3-C4 -57°; C7-C8-C9-O10 51°; C8-C9-O10-H41 44°; C13-C14-S15-C16 8°; C14-S15-C16-C17 67°	2.49
5	C1-N2-C3-C4 63°; C7-C8-C9-O10 58°; C8-C9-O10-H41 -61°; C13-C14-S15-C16 175°; C14-S15-C16-C17 167°	2.51

**CN[C@]1(C)CCC[C@@H](CO)c2ccc(SC3C[C@@H]4CC[C@H]4C3)nc21**

conformer	shape	energy above the lowest (kcal/mol)
1	C1-N2-C3-C4 55°; C7-C8-C9-O10 54°; C8-C9-O10-H41 -170°; C13-C14-S15-C16 -173°; C14-S15-C16-C17 71°	0.00
2	C1-N2-C3-C4 -73°; C7-C8-C9-O10 57°; C8-C9-O10-H41 -63°; C13-C14-S15-C16 170°; C14-S15-C16-C17 168°	1.49
3	C1-N2-C3-C4 55°; C7-C8-C9-O10 54°; C8-C9-O10-H41 -168°; C13-C14-S15-C16 3°; C14-S15-C16-C17 71°	1.92
4	C1-N2-C3-C4 53°; C7-C8-C9-O10 -56°; C8-C9-O10-H41 -63°; C13-C14-S15-C16 179°; C14-S15-C16-C17 -167°	1.92
5	C1-N2-C3-C4 55°; C7-C8-C9-O10 57°; C8-C9-O10-H41 -58°; C13-C14-S15-C16 -13°; C14-S15-C16-C17 179°	2.45

**C=C[C@H](N)S/C=C\C(C)=O**

conformer	shape	energy above the lowest (kcal/mol)
1	C1-C2-C3-N4 8°; C2-C3-N4-H15 180°; C2-C3-S5-C6 64°; C3-S5-C6-C7 -177°; C6-C7-C8-C9 1°	0.00
2	C1-C2-C3-N4 -5°; C2-C3-N4-H15 -64°; C2-C3-S5-C6 -164°; C3-S5-C6-C7 -171°; C6-C7-C8-C9 1°	0.17
3	C1-C2-C3-N4 4°; C2-C3-N4-H15 -58°; C2-C3-S5-C6 -171°; C3-S5-C6-C7 176°; C6-C7-C8-C9 1°	0.82
4	C1-C2-C3-N4 -123°; C2-C3-N4-H15 176°; C2-C3-S5-C6 69°; C3-S5-C6-C7 -171°; C6-C7-C8-C9 0°	0.91
5	C1-C2-C3-N4 -129°; C2-C3-N4-H15 -179°; C2-C3-S5-C6 -173°; C3-S5-C6-C7 -172°; C6-C7-C8-C9 0°	1.54

**N#C[C@H](CCl)C(=O)NCC(N)=O**

conformer	shape	energy above the lowest (kcal/mol)
1	C2-C3-C4-Cl5 -62°; C2-C3-C6-O7 -177°; C3-C6-N8-C9 180°; C6-N8-C9-C10 -93°; N8-C9-C10-N11 8°	0.00
2	C2-C3-C4-Cl5 64°; C2-C3-C6-O7 177°; C3-C6-N8-C9 -179°; C6-N8-C9-C10 -179°; N8-C9-C10-N11 180°	0.73
3	C2-C3-C4-Cl5 172°; C2-C3-C6-O7 78°; C3-C6-N8-C9 178°; C6-N8-C9-C10 -176°; N8-C9-C10-N11 179°	1.11
4	C2-C3-C4-Cl5 180°; C2-C3-C6-O7 -119°; C3-C6-N8-C9 178°; C6-N8-C9-C10 -176°; N8-C9-C10-N11 -180°	2.71